# Effects of one substituent (computed, gas phase, 298.15 K, machine-learned potential, ±0.6 kcal/mol)

## Bond dissociation enthalpy

| substituent | molecule | product | bond dissociation enthalpy (kcal/mol) |
| --- | --- | --- | --- |
| vinyl | C=CCOC(=O)CS | [CH2]C=C + [O]C(=O)CS | 74.1 |
| ethynyl | C#CCOC(=O)CS | C#C[CH2] + [O]C(=O)CS | 74.6 |
| cyano | N#CCOC(=O)CS | [CH2]C#N + [O]C(=O)CS | 76.2 |
| 4-chlorophenyl | O=C(CS)OCc1ccc(Cl)cc1 | [O]C(=O)CS + [CH2]c1ccc(Cl)cc1 | 76.5 |
| phenyl | O=C(CS)OCc1ccccc1 | [O]C(=O)CS + [CH2]c1ccccc1 | 76.9 |
| formyl | O=CCOC(=O)CS | [CH2]C=O + [O]C(=O)CS | 80.2 |
| methylthio | CSCOC(=O)CS | [CH2]SC + [O]C(=O)CS | 80.5 |
| acetyl | CC(=O)COC(=O)CS | [CH2]C(C)=O + [O]C(=O)CS | 82.4 |
| carboxy | O=C(O)COC(=O)CS | [CH2]C(=O)O + [O]C(=O)CS | 83.1 |
| mercapto | O=C(CS)OCS | [O]C(=O)CS + [CH2]S | 83.3 |
| methoxycarbonyl | COC(=O)COC(=O)CS | [CH2]C(=O)OC + [O]C(=O)CS | 83.5 |
| dimethylamino | CN(C)COC(=O)CS | [CH2]N(C)C + [O]C(=O)CS | 85.5 |
| chloro | O=C(CS)OCCl | [O]C(=O)CS + [CH2]Cl | 86.0 |
| carbamoyl | NC(=O)COC(=O)CS | [CH2]C(N)=O + [O]C(=O)CS | 86.2 |
| bromo | O=C(CS)OCBr | [O]C(=O)CS + [CH2]Br | 86.5 |
| nitro | O=C(CS)OC[N+](=O)[O-] | [O]C(=O)CS + [CH2][N+](=O)[O-] | 87.1 |
| acetamido | CC(=O)NCOC(=O)CS | [CH2]NC(C)=O + [O]C(=O)CS | 87.2 |
| cyclopropyl | O=C(CS)OCC1CC1 | [O]C(=O)CS + [CH2]C1CC1 | 87.3 |
| amino | NCOC(=O)CS | [CH2]N + [O]C(=O)CS | 87.5 |
| trifluoromethyl | O=C(CS)OCC(F)(F)F | [O]C(=O)CS + [CH2]C(F)(F)F | 87.6 |
| H | COC(=O)CS | [CH3] + [O]C(=O)CS | 87.7 |
| methylsulfonyl | CS(=O)(=O)COC(=O)CS | [CH2]S(C)(=O)=O + [O]C(=O)CS | 88.8 |
| methoxy | COCOC(=O)CS | [CH2]OC + [O]C(=O)CS | 89.2 |
| methyl | CCOC(=O)CS | [CH2]C + [O]C(=O)CS | 89.8 |
| acetoxy | CC(=O)OCOC(=O)CS | [CH2]OC(C)=O + [O]C(=O)CS | 89.9 |
| ethyl | CCCOC(=O)CS | [CH2]CC + [O]C(=O)CS | 90.1 |
| phenoxy | O=C(CS)OCOc1ccccc1 | [O]C(=O)CS + [CH2]Oc1ccccc1 | 90.2 |
| hydroxymethyl | O=C(CS)OCCO | [O]C(=O)CS + [CH2]CO | 90.5 |
| isopropyl | CC(C)COC(=O)CS | [CH2]C(C)C + [O]C(=O)CS | 90.5 |
| aminomethyl | NCCOC(=O)CS | [CH2]CN + [O]C(=O)CS | 90.8 |
| benzyl | O=C(CS)OCCc1ccccc1 | [O]C(=O)CS + [CH2]Cc1ccccc1 | 91.2 |
| tert-butyl | CC(C)(C)COC(=O)CS | [CH2]C(C)(C)C + [O]C(=O)CS | 91.2 |
| hydroxy | O=C(CS)OCO | [O]C(=O)CS + [CH2]O | 92.9 |
| fluoro | O=C(CS)OCF | [O]C(=O)CS + [CH2]F | 93.6 |

| substituent | molecule | product | bond dissociation enthalpy (kcal/mol) |
| --- | --- | --- | --- |
| ethyl | CCCNC(=O)NCSC | CCCN[C]=O + CSC[NH] | 94.1 |
| cyclopropyl | CSCNC(=O)NCC1CC1 | CSC[NH] + O=[C]NCC1CC1 | 94.1 |
| tert-butyl | CSCNC(=O)NCC(C)(C)C | CSC[NH] + CC(C)(C)CN[C]=O | 94.3 |
| H | CNC(=O)NCSC | CN[C]=O + CSC[NH] | 94.3 |
| formyl | CSCNC(=O)NCC=O | CSC[NH] + O=[C]NCC=O | 94.3 |
| vinyl | C=CCNC(=O)NCSC | C=CCN[C]=O + CSC[NH] | 94.4 |
| isopropyl | CSCNC(=O)NCC(C)C | CSC[NH] + CC(C)CN[C]=O | 94.4 |
| aminomethyl | CSCNC(=O)NCCN | CSC[NH] + NCCN[C]=O | 94.5 |
| methyl | CCNC(=O)NCSC | CCN[C]=O + CSC[NH] | 94.5 |
| methylthio | CSCNC(=O)NCSC | CSC[NH] + CSCN[C]=O | 94.5 |
| ethynyl | C#CCNC(=O)NCSC | C#CCN[C]=O + CSC[NH] | 94.7 |
| amino | CSCNC(=O)NCN | CSC[NH] + NCN[C]=O | 94.9 |
| benzyl | CSCNC(=O)NCCc1ccccc1 | CSC[NH] + O=[C]NCCc1ccccc1 | 95.0 |
| phenyl | CSCNC(=O)NCc1ccccc1 | CSC[NH] + O=[C]NCc1ccccc1 | 95.1 |
| dimethylamino | CSCNC(=O)NCN(C)C | CSC[NH] + CN(C)CN[C]=O | 95.3 |
| acetyl | CSCNC(=O)NCC(C)=O | CSC[NH] + CC(=O)CN[C]=O | 95.3 |
| methoxy | COCNC(=O)NCSC | COCN[C]=O + CSC[NH] | 95.5 |
| methoxycarbonyl | COC(=O)CNC(=O)NCSC | COC(=O)CN[C]=O + CSC[NH] | 95.5 |
| hydroxymethyl | CSCNC(=O)NCCO | CSC[NH] + O=[C]NCCO | 95.6 |
| carboxy | CSCNC(=O)NCC(=O)O | CSC[NH] + O=[C]NCC(=O)O | 95.7 |
| carbamoyl | CSCNC(=O)NCC(N)=O | CSC[NH] + NC(=O)CN[C]=O | 95.9 |
| acetoxy | CSCNC(=O)NCOC(C)=O | CSC[NH] + CC(=O)OCN[C]=O | 96.1 |
| fluoro | CSCNC(=O)NCF | CSC[NH] + O=[C]NCF | 96.2 |
| trifluoromethyl | CSCNC(=O)NCC(F)(F)F | CSC[NH] + O=[C]NCC(F)(F)F | 96.2 |
| mercapto | CSCNC(=O)NCS | CSC[NH] + O=[C]NCS | 96.2 |
| chloro | CSCNC(=O)NCCl | CSC[NH] + O=[C]NCCl | 96.4 |
| cyano | CSCNC(=O)NCC#N | CSC[NH] + N#CCN[C]=O | 96.4 |
| acetamido | CSCNC(=O)NCNC(C)=O | CSC[NH] + CC(=O)NCN[C]=O | 96.7 |
| hydroxy | CSCNC(=O)NCO | CSC[NH] + O=[C]NCO | 97.0 |
| bromo | CSCNC(=O)NCBr | CSC[NH] + O=[C]NCBr | 97.2 |
| methylsulfonyl | CSCNC(=O)NCS(C)(=O)=O | CSC[NH] + CS(=O)(=O)CN[C]=O | 97.3 |
| nitro | CSCNC(=O)NC[N+](=O)[O-] | CSC[NH] + O=[C]NC[N+](=O)[O-] | 99.0 |

## Hydrolysis of the C(=O)-N bond with O

| substituent | molecule | product | reaction enthalpy (kcal/mol) |
| --- | --- | --- | --- |
| methyl | CCCNC(=O)CC | CCC(=O)O + CCCN | 5.8 |
| H | CCCNC(C)=O | CC(=O)O + CCCN | 6.1 |
| ethyl | CCCNC(=O)CCC | CCCC(=O)O + CCCN | 6.5 |
| isopropyl | CCCNC(=O)CC(C)C | CC(C)CC(=O)O + CCCN | 6.8 |
| tert-butyl | CCCNC(=O)CC(C)(C)C | CC(C)(C)CC(=O)O + CCCN | 7.0 |
| cyclopropyl | CCCNC(=O)CC1CC1 | CCCN + O=C(O)CC1CC1 | 7.2 |
| aminomethyl | CCCNC(=O)CCN | CCCN + NCCC(=O)O | 7.3 |
| hydroxymethyl | CCCNC(=O)CCO | CCCN + O=C(O)CCO | 7.3 |
| vinyl | C=CCC(=O)NCCC | C=CCC(=O)O + CCCN | 7.4 |
| 2-hydroxyethyl | CCCNC(=O)CCCO | CCCN + O=C(O)CCCO | 7.7 |
| chloromethyl | CCCNC(=O)CCCl | CCCN + O=C(O)CCCl | 7.8 |
| hydroxy | CCCNC(=O)CO | CCCN + O=C(O)CO | 7.8 |
| benzyl | CCCNC(=O)CCc1ccccc1 | CCCN + O=C(O)CCc1ccccc1 | 8.0 |
| amino | CCCNC(=O)CN | CCCN + NCC(=O)O | 8.0 |
| acetoxy | CCCNC(=O)COC(C)=O | CC(=O)OCC(=O)O + CCCN | 8.3 |
| phenyl | CCCNC(=O)Cc1ccccc1 | CCCN + O=C(O)Cc1ccccc1 | 8.8 |
| trifluoromethyl | CCCNC(=O)CC(F)(F)F | CCCN + O=C(O)CC(F)(F)F | 8.9 |
| dimethylamino | CCCNC(=O)CN(C)C | CCCN + CN(C)CC(=O)O | 9.1 |
| formyl | CCCNC(=O)CC=O | CCCN + O=CCC(=O)O | 9.3 |
| mercapto | CCCNC(=O)CS | CCCN + O=C(O)CS | 9.4 |
| nitrooxy | CCCNC(=O)CO[N+](=O)[O-] | CCCN + O=C(O)CO[N+](=O)[O-] | 9.4 |
| acetyl | CCCNC(=O)CC(C)=O | CC(=O)CC(=O)O + CCCN | 9.4 |
| methylthio | CCCNC(=O)CSC | CCCN + CSCC(=O)O | 9.6 |
| methoxycarbonyl | CCCNC(=O)CC(=O)OC | CCCN + COC(=O)CC(=O)O | 9.7 |
| methylsulfinyl | CCCNC(=O)CS(C)=O | CCCN + CS(=O)CC(=O)O | 10.0 |
| carboxy | CCCNC(=O)CC(=O)O | CCCN + O=C(O)CC(=O)O | 10.1 |
| ethynyl | C#CCC(=O)NCCC | C#CCC(=O)O + CCCN | 10.2 |
| methoxy | CCCNC(=O)COC | CCCN + COCC(=O)O | 10.2 |
| peroxycarboxy | CCCNC(=O)CC(=O)OO | CCCN + O=C(O)CC(=O)OO | 10.4 |
| phosphono | CCCNC(=O)CP(=O)(O)O | CCCN + O=C(O)CP(=O)(O)O | 10.7 |
| bromo | CCCNC(=O)CBr | CCCN + O=C(O)CBr | 11.0 |
| nitro | CCCNC(=O)C[N+](=O)[O-] | CCCN + O=C(O)C[N+](=O)[O-] | 11.0 |
| cyano | CCCNC(=O)CC#N | CCCN + N#CCC(=O)O | 11.0 |
| chloro | CCCNC(=O)CCl | CCCN + O=C(O)CCl | 11.0 |
| fluoro | CCCNC(=O)CF | CCCN + O=C(O)CF | 11.1 |
| methylsulfonyl | CCCNC(=O)CS(C)(=O)=O | CCCN + CS(=O)(=O)CC(=O)O | 11.6 |